Reaction thermochemistry (computed, gas phase, 298.15 K, ±2 to 5 kJ/mol)

reaction	type	ΔH (kJ/mol)	ΔG (kJ/mol)
C#Cc1[nH]c(OC)c(C(N)=O)c1N + ClCl → C#Cc1[nH]c(OCCl)c(C(N)=O)c1N + Cl	chlorination of a saturated carbon	-124.9	-118.0
C#Cc1[nH]c(OC)c(C(N)=O)c1N + O → C#Cc1[nH]c(OC)c(C(=O)O)c1N + N	hydrolysis of the C(=O)-N bond	8.3	11.8
C#Cc1[nH]c(OC)c(C(N)=O)c1N + C → C#C + COc1[nH]c(C)c(N)c1C(N)=O	exchange of groups with methane	46.2	47.7
C#Cc1[nH]c(OC)c(C(N)=O)c1N + [H][H] → C=Cc1[nH]c(OC)c(C(N)=O)c1N	hydrogenation of the C#C bond to C=C	-171.5	-133.4
C#Cc1[nH]ccc1NS(=O)(=O)C1C(C#N)NCC1OC + ClCl → C#Cc1[nH]cc(Cl)c1NS(=O)(=O)C1C(C#N)NCC1OC + Cl	chlorination of the aromatic ring	-102.7	-99.6
C#Cc1[nH]ccc1NS(=O)(=O)C1C(C#N)NCC1OC + ClCl → C#Cc1[nH]ccc1NS(=O)(=O)C1C(OC)CNC1(Cl)C#N + Cl	chlorination of a saturated carbon	-101.6	-98.9
C#Cc1[nH]ccc1NS(=O)(=O)C1C(C#N)NCC1OC + ClCl → C#Cc1[nH]c(Cl)cc1NS(=O)(=O)C1C(C#N)NCC1OC + Cl	chlorination of the aromatic ring	-98.1	-95.3
C#Cc1[nH]ccc1NS(=O)(=O)C1C(C#N)NCC1OC + ClCl → C#Cc1[nH]ccc1NS(=O)(=O)C1(Cl)C(C#N)NCC1OC + Cl	chlorination of a saturated carbon	-98.7	-92.1
C#Cc1[nH]ccc1S + ClCl → C#Cc1[nH]cc(Cl)c1S + Cl	chlorination of the aromatic ring	-111.4	-110.9
C#Cc1[nH]ccc1S + O[N+](=O)[O-] → C#Cc1[nH]cc([N+](=O)[O-])c1S + O	nitration of the aromatic ring with nitric acid	-122.2	-114.5
C#Cc1[nH]ccc1S + [H][H] → C=Cc1[nH]ccc1S	hydrogenation of the C#C bond to C=C	-177.7	-140.4
C#Cc1[nH]nc(C(=O)OC)c1S + O → C#Cc1[nH]nc(C(=O)O)c1S + CO	hydrolysis of the C(=O)-O bond	17.8	13.5
C#Cc1[nH]nc(C(=O)OC)c1S + [H][H] → C=Cc1[nH]nc(C(=O)OC)c1S	hydrogenation of the C#C bond to C=C	-177.8	-141.7
C#Cc1[nH]nc(C(=O)OC)c1S + ClCl → C#Cc1[nH]nc(C(=O)OCCl)c1S + Cl	chlorination of a saturated carbon	-116.3	-112.5
C#Cc1[nH]nc(C(=O)OC)c1S + C → C#Cc1[nH]nc(C)c1S + COC=O	exchange of groups with methane	28.7	14.4